# Computed bonds broken and formed (gas phase, 298.15 K, bond dissociation enthalpies in kcal/mol, ±0.5 kcal/mol)

N#CCC#N + hydrogen, [H][H] → acetonitrile, CC#N + hydrogen cyanide, C#N; broken C-C in N#CCC#N 105.8, H-H in hydrogen, [H][H] 104.1; formed C-H in acetonitrile, CC#N 96.3, C-H in hydrogen cyanide, C#N 126.3; ΔH 209.9 - 222.6 = -12.7 kcal/mol

FC(F)c1c[nH]nn1 + ammonia, N → NC(F)F + c1c[nH]nn1; broken C-C in FC(F)c1c[nH]nn1 112.6, N-H in ammonia, N 107.2; formed C-N in NC(F)F 100.1, C-H in c1c[nH]nn1 120.0; ΔH 219.8 - 220.1 = -0.3 kcal/mol

OB(O)c1csnn1 + hydrogen chloride, Cl → OB(O)c1nnsc1Cl + hydrogen, [H][H]; broken C-H in OB(O)c1csnn1 119.4, Cl-H in hydrogen chloride, Cl 103.0; formed C-Cl in OB(O)c1nnsc1Cl 90.1, H-H in hydrogen, [H][H] 104.1; ΔH 222.4 - 194.2 = 28.2 kcal/mol

CN(C)CC(=O)SCO + hydrogen bromide, Br → OCBr + CN(C)CC(=O)S; broken C-S in CN(C)CC(=O)SCO 72.4, Br-H in hydrogen bromide, Br 87.2; formed C-Br in OCBr 68.7, S-H in CN(C)CC(=O)S 85.2; ΔH 159.6 - 153.9 = 5.7 kcal/mol